Calculated conformers (isolated molecules, atoms numbered as in the SMILES, hydrogens last, ±0.1 kcal/mol):

CSc1nc(CN)co1

conformer  shape                                                    relative energy (kcal/mol)
1          C1-S2-C3-N4 0°; N4-C5-C6-N7 59°; C5-C6-N7-H15 58°        0.00
2          C1-S2-C3-N4 1°; N4-C5-C6-N7 -169°; C5-C6-N7-H15 -169°    0.50
3          C1-S2-C3-N4 0°; N4-C5-C6-N7 61°; C5-C6-N7-H15 -170°      0.93
4          C1-S2-C3-N4 174°; N4-C5-C6-N7 -168°; C5-C6-N7-H15 -169°  2.20

C#C[C@@H]1CC[C@@H]1/N=C/c1cccc(NC(C)=O)n1

conformer  shape                                                                           relative energy (kcal/mol)
1          C5-C6-N7-C8 140°; N7-C8-C9-C10 -3°; C12-C13-N14-C15 0°; C13-N14-C15-C16 180°    0.00
2          C5-C6-N7-C8 -141°; N7-C8-C9-C10 -5°; C12-C13-N14-C15 1°; C13-N14-C15-C16 -179°  0.89
3          C5-C6-N7-C8 -140°; N7-C8-C9-C10 -2°; C12-C13-N14-C15 0°; C13-N14-C15-C16 -180°  0.90
4          C5-C6-N7-C8 128°; N7-C8-C9-C10 -2°; C12-C13-N14-C15 0°; C13-N14-C15-C16 -178°   1.09
5          C5-C6-N7-C8 130°; N7-C8-C9-C10 -2°; C12-C13-N14-C15 2°; C13-N14-C15-C16 177°    1.09

C#C[C@@H]1CC[C@@H]1/N=C\c1cccc(NC(C)=O)n1

conformer  shape                                                                             relative energy (kcal/mol)
1          C5-C6-N7-C8 154°; N7-C8-C9-C10 45°; C12-C13-N14-C15 2°; C13-N14-C15-C16 178°      0.00
2          C5-C6-N7-C8 -159°; N7-C8-C9-C10 157°; C12-C13-N14-C15 -2°; C13-N14-C15-C16 -178°  0.36
3          C5-C6-N7-C8 102°; N7-C8-C9-C10 157°; C12-C13-N14-C15 0°; C13-N14-C15-C16 178°     1.36
4          C5-C6-N7-C8 103°; N7-C8-C9-C10 157°; C12-C13-N14-C15 -1°; C13-N14-C15-C16 -178°   1.37
5          C5-C6-N7-C8 108°; N7-C8-C9-C10 -36°; C12-C13-N14-C15 -2°; C13-N14-C15-C16 -177°   1.38

N#C[C@@H]1CCC(=O)[C@H](c2ccccc2)C1

conformer  shape               relative energy (kcal/mol)
1          C6-C8-C9-C10 122°   0.00
2          C6-C8-C9-C10 -146°  2.02
3          C6-C8-C9-C10 -169°  2.05
4          C6-C8-C9-C10 129°   3.40

CC(C)[C@@H]1C[C@@H](N(C)C)CO1

conformer  shape                                relative energy (kcal/mol)
1          C1-C2-C4-C5 -63°; C5-C6-N7-C8 -67°   0.00
2          C1-C2-C4-C5 56°; C5-C6-N7-C8 175°    0.53
3          C1-C2-C4-C5 -178°; C5-C6-N7-C8 175°  0.57
4          C1-C2-C4-C5 63°; C5-C6-N7-C8 174°    0.75
5          C1-C2-C4-C5 175°; C5-C6-N7-C8 54°    1.55

CS(=O)(=O)C=C=C[SiH3]

conformer  shape              relative energy (kcal/mol)
1          C1-S2-C5-C6 -104°  0.00
2          C1-S2-C5-C6 108°   0.09